## Computed isomers (isolated molecules, 298.15 K)

### C6H13N3O2 (±2 kJ/mol)

| isomer | relative enthalpy (kJ/mol) |
| --- | --- |
| NCN1CCO[C@@H](C(N)=O)C1 | 29.6 |
| NC[C@@H]1CN(C(N)=O)CCO1 | 0.0 |

### C11H9N7 (±1.2 kJ/mol)

| isomer | relative enthalpy (kJ/mol) |
| --- | --- |
| Nc1nnn(/C=C/c2ccc3nccnc3c2)n1 | 0.0 |
| Nc1nnn(/C=C\c2ccc3nccnc3c2)n1 | 19.8 |

### C10H15N5OSi (±3 kJ/mol)

| isomer | relative enthalpy (kJ/mol) |
| --- | --- |
| C[Si](C)(C)CCc1cnc2c(nnn2C=O)n1 | 0.0 |
| C[Si](C)(C)c1[nH]nnc1OCc1cccnn1 | 99.6 |

### C13H11N5O (±3 kJ/mol)

| isomer | relative enthalpy (kJ/mol) |
| --- | --- |
| Cc1cncc2cc(CC(=O)n3ncnn3)ccc12 | 0.0 |
| O/N=C/c1nc2cn[nH]c2cc1Nc1ccccc1 | 82.3 |

### C6H9FOS (±0.8 kJ/mol)

| isomer | relative enthalpy (kJ/mol) |
| --- | --- |
| CSC/C=C/C(=O)CF | 0.0 |
| CSC/C=C\C(=O)CF | 4.8 |

### C17H32N2S2 (±1.3 kJ/mol)

| isomer | relative enthalpy (kJ/mol) |
| --- | --- |
| CS[C@@H]1CCCCC[C@@H]1SC[C@@H]1NCCN[C@@H]2CCC[C@@H]12 | 8.7 |
| CS[C@@H]1CCCCC[C@@H]1SC[C@@H]1NCCN[C@H]2CCC[C@@H]21 | 23.5 |
| CS[C@@H]1CCCCC[C@@H]1SC[C@H]1NCCN[C@@H]2CCC[C@@H]21 | 0.0 |
| CS[C@@H]1CCCCC[C@@H]1SC[C@@H]1NCCN[C@H]2CCC[C@H]21 | 7.3 |

### C12H14BrF (±1 kJ/mol)

| isomer | relative enthalpy (kJ/mol) |
| --- | --- |
| Fc1ccc([C@H]2CC[C@@H](Br)CC2)cc1 | 0.0 |
| Fc1ccc([C@H]2CC[C@H](Br)CC2)cc1 | 0.5 |

### C7H10N2O4 (±1 kJ/mol)

| isomer | relative enthalpy (kJ/mol) |
| --- | --- |
| CC(=O)NCOC(=O)/C=C/C(N)=O | 0.0 |
| CC(=O)NCOC(=O)/C=C\C(N)=O | 12.3 |